## Geometry and vibrations (calculated, gas phase, Å, at the energy minimum)

### C[C@@H]1C[C@]2(B(O)O)CCCC[C@@]2(C#N)CN1, C11H19BN2O2

Vibrational wavenumbers, cm⁻¹: 47, 86, 115, 120, 132, 168, 188, 226, 239, 248, 298, 304, 319, 347, 364, 382, 396, 417, 448, 481, 501, 515, 534, 552, 570, 611, 654, 672, 707, 748, 798, 816, 837, 864, 892, 911, 926, 957, 974, 981, 1016, 1036, 1042, 1053, 1068, 1091, 1112, 1130, 1142, 1153, 1162, 1179, 1195, 1220, 1238, 1257, 1286, 1300, 1310, 1329, 1356, 1363, 1372, 1378, 1383, 1386, 1392, 1402, 1416, 1420, 1488, 1490, 1493, 1496, 1498, 1505, 1506, 1512, 1517, 2269, 2991, 3006, 3011, 3016, 3033, 3035, 3049, 3050, 3057, 3061, 3079, 3086, 3107, 3115, 3121, 3132, 3491, 3833, 3884
Zero-point energy: 798.3 kJ/mol
Entropy at 298.15 K (vibrations below 60 cm^-1 counted as 60): 501.5 J/(mol K)
Rotational constants (GHz): 0.694, 0.561, 0.425

35
C11H19BN2O2
N -1.2762 0.0730 -2.1336
H 3.0505 -0.4522 -0.0362
H 1.4610 0.9460 2.6026
H -0.7021 1.5723 3.5954
H 0.9325 -0.3226 3.6904
C 0.7885 -0.8402 1.5991
H -0.1990 -2.0390 -0.6426
H -0.7073 1.8640 -1.2408
C 0.7032 0.1679 2.7437
C 0.4713 -1.2102 -0.8947
H 0.7478 0.1880 -2.4992
H 1.4699 -1.6432 -1.0138
H 1.7826 -1.2951 1.5684
C -0.0237 -1.6262 -3.3281
C -1.9279 -0.6649 0.5965
C -0.9673 0.4261 0.3304
C -1.3664 1.0214 -1.0370
H -0.4439 2.2859 1.2462
H -1.9984 -0.6325 -2.0313
C -0.6800 0.8125 2.8135
H -0.7621 -2.3944 -3.0899
B 1.6175 0.8883 -0.0527
N -2.6977 -1.5106 0.7773
H 0.9425 -2.1155 -3.4456
C 0.0246 -0.5897 -2.2226
O 1.3879 2.2212 -0.2142
H -1.4133 0.0509 3.0904
O 2.9220 0.4885 -0.1588
C -1.0851 1.4372 1.4801
H -2.1128 1.8020 1.5306
H -2.3881 1.3983 -0.9837
H 2.2068 2.6930 -0.3888
C 0.4628 -0.1781 0.2474
H 0.0826 -1.6578 1.7740
H -0.3028 -1.1642 -4.2727

### C[C@@H]1C[C@]2(B(O)O)CCCC[C@]2(C#N)CN1, C11H19BN2O2

Vibrational wavenumbers, cm⁻¹: 36, 94, 105, 122, 143, 170, 183, 213, 236, 246, 285, 310, 318, 336, 361, 374, 396, 419, 428, 470, 485, 496, 540, 544, 568, 598, 611, 635, 694, 771, 782, 817, 860, 880, 900, 914, 942, 946, 960, 995, 997, 1028, 1033, 1036, 1061, 1089, 1102, 1118, 1140, 1164, 1173, 1192, 1207, 1216, 1236, 1260, 1295, 1315, 1316, 1332, 1352, 1364, 1372, 1378, 1381, 1391, 1397, 1410, 1413, 1424, 1476, 1486, 1489, 1497, 1504, 1505, 1507, 1514, 1515, 2278, 2900, 3012, 3016, 3030, 3033, 3034, 3045, 3049, 3076, 3081, 3082, 3086, 3092, 3108, 3110, 3122, 3527, 3861, 3872
Zero-point energy: 797.2 kJ/mol
Entropy at 298.15 K (vibrations below 60 cm^-1 counted as 60): 503.5 J/(mol K)
Rotational constants (GHz): 0.643, 0.526, 0.466

35
C11H19BN2O2
N -0.3849 -2.1917 -0.0403
C 0.2707 -0.1289 -1.1816
C -0.1420 -1.6402 1.2886
N 1.9546 0.8478 -2.9479
H 0.9140 -1.7761 1.5832
H 3.8146 0.0739 0.4680
C -0.4384 -0.1483 1.2343
H -0.8639 -1.9407 3.2975
O 2.9381 -0.0397 0.0972
H -2.4897 1.6935 -2.2933
H -1.8534 -0.4148 -1.1530
H -0.8047 -3.4154 2.3308
C -1.4844 1.5853 -1.8842
C 0.5216 -1.6415 -1.0387
C 0.4364 0.5842 0.1960
H 0.0564 2.5172 1.0706
C -1.3842 2.2597 -0.5230
H 3.0097 1.2664 2.2703
H -1.5874 3.3278 -0.6135
C -1.0227 -2.3470 2.2994
C 0.0034 2.0648 0.0797
H -2.1472 1.8529 0.1448
O 2.1123 1.2667 1.9357
C -1.1327 0.1084 -1.7802
H 1.5753 -1.8013 -0.7887
H -0.2641 0.2990 2.2148
H 0.3214 -2.1225 -1.9968
H -1.4987 -0.0299 1.0045
H -0.8011 2.0746 -2.5835
C 1.2395 0.4083 -2.1512
H 0.7272 2.5967 -0.5472
H -0.2875 -3.1984 -0.0181
B 1.9276 0.5922 0.7587
H -2.0713 -2.2199 2.0317
H -1.1642 -0.3631 -2.7645

### N#Cc1cccc2cc(O)[nH]c12, C9H6N2O

Vibrational wavenumbers, cm⁻¹: 106, 120, 139, 244, 283, 299, 333, 398, 429, 432, 469, 541, 562, 597, 604, 626, 666, 735, 752, 759, 802, 882, 913, 978, 1020, 1025, 1077, 1165, 1182, 1201, 1252, 1266, 1320, 1361, 1398, 1480, 1519, 1544, 1620, 1639, 1673, 2273, 3189, 3204, 3217, 3258, 3663, 3856
Zero-point energy: 347.3 kJ/mol
Entropy at 298.15 K (vibrations below 60 cm^-1 counted as 60): 397.1 J/(mol K)
Rotational constants (GHz): 1.424, 0.884, 0.546

18
C9H6N2O
C -0.9886 0.7840 -1.5240
H -3.1274 0.8062 -1.4667
C 0.1753 0.4179 -0.8449
N -1.2046 -1.6233 3.3164
C 0.0543 -0.2063 0.4156
H -3.2985 -0.2899 0.7375
N 1.3188 -0.4671 0.8803
H 1.5598 -0.9072 1.7503
C 1.5799 0.5246 -1.1266
O 3.5181 -0.2050 0.2461
C -1.2337 -1.1056 2.2797
H -0.9309 1.2646 -2.4906
C -2.2248 0.5248 -0.9447
C 2.2185 -0.0253 -0.0522
H 2.0466 0.9475 -1.9986
C -1.1829 -0.4693 1.0012
H 4.0501 0.1243 -0.4812
C -2.3299 -0.0946 0.3024

### C[Si](C)(C)C[C@@H](CC=O)OC(F)(F)F, C8H15F3O2Si

Vibrational wavenumbers, cm⁻¹: 37, 38, 54, 61, 72, 112, 137, 143, 153, 160, 170, 174, 203, 215, 220, 234, 257, 283, 380, 402, 443, 486, 585, 611, 631, 663, 679, 681, 690, 705, 708, 730, 749, 786, 806, 861, 866, 882, 908, 919, 973, 1031, 1096, 1130, 1171, 1185, 1228, 1266, 1287, 1290, 1292, 1299, 1323, 1332, 1393, 1416, 1422, 1443, 1458, 1460, 1461, 1463, 1472, 1474, 1479, 1776, 2941, 3023, 3026, 3028, 3031, 3040, 3076, 3081, 3094, 3108, 3109, 3110, 3112, 3116, 3128
Zero-point energy: 589.4 kJ/mol
Entropy at 298.15 K (vibrations below 60 cm^-1 counted as 60): 567.9 J/(mol K)
Rotational constants (GHz): 0.641, 0.486, 0.331

29
C8H15F3O2Si
H 3.2082 -1.6459 -0.6007
H -0.2263 0.5052 3.1373
C 0.5224 -0.4449 0.7104
H -1.8066 1.1380 2.7341
O -0.3380 1.7823 0.7152
C -0.6912 0.4045 1.0293
F -1.6584 2.0386 -1.0591
H 2.6470 -2.1167 -2.2020
O -2.0027 -1.8422 2.0952
H -0.9403 -2.0619 -1.6339
H -1.2599 -0.3894 -2.0981
C 2.3274 -1.9391 -1.1741
C -1.2898 2.5149 0.1396
H -0.2268 -1.3980 -3.1037
H -1.5368 0.1097 0.4078
Si 1.0061 -0.6199 -1.1064
H 1.9647 -2.8853 -0.7703
H 2.0722 0.8099 -2.8106
C 1.6867 0.9719 -1.8024
C -0.4956 -1.1668 -2.0718
H 2.5059 1.3499 -1.1892
C -1.7438 -0.9558 2.8738
H 0.3176 -1.4553 1.0751
H 1.3723 -0.0665 1.2873
F -2.4144 2.5872 0.8701
C -1.0947 0.3447 2.4927
H -1.9983 -1.0597 3.9427
F -0.8315 3.7423 -0.0319
H 0.9247 1.7483 -1.8562

### OB(O)c1cccc2nonc12, C6H5BN2O3

Vibrational wavenumbers, cm⁻¹: 33, 110, 138, 215, 267, 313, 335, 426, 453, 470, 529, 544, 578, 614, 629, 653, 688, 772, 819, 853, 914, 918, 947, 949, 974, 999, 1031, 1037, 1059, 1168, 1248, 1353, 1382, 1410, 1421, 1438, 1480, 1567, 1595, 1659, 3190, 3202, 3223, 3876, 3886
Zero-point energy: 307.2 kJ/mol
Entropy at 298.15 K (vibrations below 60 cm^-1 counted as 60): 400.6 J/(mol K)
Rotational constants (GHz): 1.598, 0.825, 0.544

17
C6H5BN2O3
O -1.1455 2.7243 -0.5073
C -1.0432 -1.5309 -1.1686
C 0.7877 -0.4044 0.5826
H -1.7801 -1.9140 -1.8601
N 1.7574 -0.1508 1.4396
C -0.1513 0.4855 -0.0388
H 0.5761 3.5254 1.2248
C -1.0332 -0.1200 -0.8961
N 1.7381 -2.3844 1.0044
B -0.2122 2.0284 0.2094
C 0.7807 -1.8045 0.3131
H -1.7660 0.4970 -1.3978
O 2.3299 -1.3647 1.6903
C -0.1588 -2.3846 -0.5847
H -1.1704 3.6660 -0.3374
H -0.1551 -3.4458 -0.7808
O 0.6460 2.5776 1.1072

### CC/C=C/[C@@H]1C[C@H]1Cl, C7H11Cl

Vibrational wavenumbers, cm⁻¹: 37, 97, 111, 134, 222, 258, 312, 327, 404, 424, 583, 695, 784, 814, 858, 893, 936, 945, 990, 1010, 1037, 1069, 1091, 1100, 1110, 1138, 1169, 1234, 1276, 1288, 1318, 1337, 1374, 1413, 1415, 1488, 1491, 1506, 1514, 1721, 3031, 3037, 3077, 3114, 3119, 3133, 3140, 3155, 3161, 3204, 3248
Zero-point energy: 426.7 kJ/mol
Entropy at 298.15 K (vibrations below 60 cm^-1 counted as 60): 397.4 J/(mol K)
Rotational constants (GHz): 5.082, 0.583, 0.577

19
C7H11Cl
H -2.6940 1.1757 0.5171
C -0.1364 -0.7368 0.6592
Cl 3.5992 -2.3027 0.3922
H 1.4194 -1.4429 2.0125
H -1.7803 2.0935 -1.6178
C 2.3179 0.1560 0.8058
H -1.6770 0.4637 -2.2775
C 2.3301 -1.1386 0.0612
H -2.6102 -0.4554 -0.1243
H 3.0867 0.2977 1.5491
C -2.2187 1.0962 -1.5753
C -2.1356 0.5262 -0.1613
C -0.7223 0.4113 0.3166
H 2.0374 1.0392 0.2523
H -0.1516 1.3341 0.3664
H -3.2528 1.1700 -1.9088
C 1.2707 -0.8889 1.0946
H -0.7175 -1.6533 0.6140
H 2.0351 -1.1448 -0.9761